## Computed tautomers (gas phase, 298.15 K, ±0.3 to 0.7 kcal/mol)

tautomer A	tautomer B	ΔH (A to B) (kcal/mol)	ΔG (A to B) (kcal/mol)	B at equilibrium (%)
COC(=O)CN(C)C(=O)CF	COC(=O)CN(C)C(O)=CF	23.7	24.1	<1
COC(=O)CN(C)C(=O)CF	COC(O)=CN(C)C(=O)CF	22.1	22.5	<1
COC(=O)CN(C)C(=O)CF	COC(O)=CN(C)C(O)=CF	47.0	47.8	<1
CCOC=CC(N)=O	CCOC=CC(=N)O	11.1	11.7	<1
COc1cccc(NC(=O)CCl)c1	COc1cccc(N=C(O)CCl)c1	13.4	13.8	<1
COc1cccc(NC(=O)CCl)c1	COc1cccc(NC(O)=CCl)c1	23.4	23.4	<1
CSC1CC(=O)N(Br)C1	CSC1C=C(O)N(Br)C1	20.1	20.4	<1
C=CCC=CC=CN	C=CCC=CCC=N	3.3	3.1	<1
ON=CN(Cc1ncn[nH]1)c1cc[nH]n1	O=NCN(Cc1nnc[nH]1)c1cc[nH]n1	24.4	24.4	<1
ON=CN(Cc1ncn[nH]1)c1cc[nH]n1	O=NCN(Cc1ncn[nH]1)c1ccn[nH]1	26.4	26.2	<1
ON=CN(Cc1ncn[nH]1)c1cc[nH]n1	ON=CN(Cc1ncn[nH]1)c1ccn[nH]1	2.0	2.2	3
ON=CN(Cc1ncn[nH]1)c1cc[nH]n1	ON=CN(Cc1nnc[nH]1)c1cc[nH]n1	4.6	4.6	<1
CON1CCC(F)CC1=O	CON1CCC(F)C=C1O	16.4	16.6	<1
COCOC(=O)C(C)O	COCOC(O)C(C)=O	10.9	10.3	<1
COCOC(=O)C(C)O	COCOC(O)=C(C)O	23.1	23.3	<1
COCOC(=O)C(C)O	C=C(O)C(O)OCOC	23.5	23.7	<1
CNc1nnno1	CN=c1[nH]nno1	15.7	14.8	<1
CNc1nnno1	CN=c1nn[nH]o1	31.2	31.1	<1
C#CCC(=O)CC(=O)CC=C	C#CCC(O)=CC(=O)C=CC	-8.2	-7.5	>99
C#CCC(=O)CC(=O)CC=C	C#CCC(O)=CC(O)=CC=C	8.4	8.9	<1
C#CCC(=O)CC(=O)CC=C	C#CC=C(O)C=C(O)CC=C	5.4	6.1	<1
C#CCC(=O)CC(=O)CC=C	C#CCC(=O)CC(O)=CC=C	4.4	4.9	<1
O=C(COC(F)(F)F)CC(O)CCl	OC(=CC(O)CCl)COC(F)(F)F	7.6	8.1	<1
O=C(COC(F)(F)F)CC(O)CCl	OC(=COC(F)(F)F)CC(O)CCl	8.9	8.8	<1
CC(=O)OCC=CC(=O)CCc1ccccc1	C=C(O)OCC=CC(O)=CCc1ccccc1	35.3	35.6	<1
CC(=O)OCC=CC(=O)CCc1ccccc1	C=C(O)OCC=CC(=O)CCc1ccccc1	26.7	27.1	<1
CC(=O)OCC=CC(=O)CCc1ccccc1	CC(=O)OCC=CC(O)=CCc1ccccc1	11.9	11.4	<1